# Reaction thermochemistry (computed, isolated molecules, 298.15 K, from a machine-learned potential, ±0.6 kcal/mol)

reaction: type; heat of reaction (kcal/mol); Gibbs energy of reaction (kcal/mol)
CC(=O)Cc1nnno1 + ClCl = O=C(CCl)Cc1nnno1 + Cl: chlorination of a saturated carbon; -25.2; -24.3
CC(=O)Cc1nnno1 + C = CC(C)=O + Cc1nnno1: exchange of groups with methane; -1.5; -4.0